**Enthalpies of isomers, computed (gas phase, 298.15 K)**

**C7H7N3S (±0.5 kcal/mol)**

isomer: enthalpy above the lowest of these (kcal/mol)
Nc1ccc2nc(S)[nH]c2c1: 0.0
CSc1nc2ncccc2[nH]1: 4.9
CCc1cc2csnc2nn1: 41.8
CSc1ccc(N=[N+]=[N-])cc1: 49.9
C#Cc1cc(CN)nc(S)n1: 52.0

**C16H25N5O3 (±0.3 kcal/mol)**

COC(=O)[C@@H]1NCC[C@@H]([C@H](C)N2CCC[C@H]2Oc2cccnn2)N1: 0.0
COC(=O)[C@@H]1NCC[C@@H]([C@@H](C)N2CCC[C@@H]2Oc2cccnn2)N1: 0.9
COC(=O)[C@@H]1NCC[C@@H]([C@H](C)N2CCC[C@@H]2Oc2cccnn2)N1: 1.3
COC(=O)[C@@H]1NCC[C@@H]([C@@H](C)N2CCC[C@H]2Oc2cccnn2)N1: 1.5

**C13H16O3 (±0.7 kcal/mol)**

O=C(O)[C@H]1CC[C@H](Oc2ccccc2)CC1: 0.0
CC(=O)OCC(=O)c1cccc(C(C)C)c1: 4.4
Cc1ccc(C[C@@H](C)OC(=O)CC=O)cc1: 8.3
C=C[C@@H](CO)OC(=O)CCc1ccccc1: 23.4
C=C[C@@H](OC(=O)CCOC)c1ccccc1: 35.2
C=C[C@@H](OC(=O)COC)c1ccc(C)cc1: 36.0
C=C[C@@H](Cc1ccccc1)OC(=O)COC: 36.6
COCC(=O)/C=C/[C@@H](O)Cc1ccccc1: 44.1

**C12H8N6O3 (±0.3 kcal/mol)**

N#CC(/C=N/O)=C(\OC(=O)c1ccccc1)c1nnn[nH]1: 0.0
N#CC(/C=N\O)=C(/OC(=O)c1ccccc1)c1nnn[nH]1: 1.6
N#CC(/C=N/O)=C(/OC(=O)c1ccccc1)c1nnn[nH]1: 2.6
N#CC(/C=N\O)=C(\OC(=O)c1ccccc1)c1nnn[nH]1: 3.3